Heats of reaction, calculated (isolated molecules, 298.15 K, from a machine-learned potential, ±0.04 eV)

reaction: type | ΔH (eV)
- CC(CP(C)C)OC(=O)CC(F)(F)F + chlorine, ClCl → CC(CP(C)C)OC(=O)C(Cl)C(F)(F)F + hydrogen chloride, Cl: chlorination of a saturated carbon | -0.913